Electron affinities of radicals (calculated, isolated molecules, 298.15 K, ±0.6 kcal/mol)

radical: anion; electron affinity (kcal/mol)
[S]c1cccc(-c2ccccc2)c1Cl: [S-]c1cccc(-c2ccccc2)c1Cl; 61.4